**Computed conformers of C#CCCO/C=C\CC=C (isolated molecules, atoms numbered as in the SMILES, hydrogens last, machine-learned potential, ±0.1 kcal/mol)**

conformer: shape | energy above the lowest (kcal/mol)
1: C2-C3-C4-O5 179°; C3-C4-O5-C6 76°; C4-O5-C6-C7 -157°; C6-C7-C8-C9 115°; C7-C8-C9-C10 -9° | 0.00
2: C2-C3-C4-O5 -179°; C3-C4-O5-C6 -77°; C4-O5-C6-C7 159°; C6-C7-C8-C9 112°; C7-C8-C9-C10 119° | 0.01
3: C2-C3-C4-O5 -179°; C3-C4-O5-C6 -178°; C4-O5-C6-C7 -170°; C6-C7-C8-C9 -118°; C7-C8-C9-C10 -118° | 0.10
4: C2-C3-C4-O5 -179°; C3-C4-O5-C6 -177°; C4-O5-C6-C7 -169°; C6-C7-C8-C9 113°; C7-C8-C9-C10 117° | 0.13
5: C2-C3-C4-O5 179°; C3-C4-O5-C6 178°; C4-O5-C6-C7 164°; C6-C7-C8-C9 -113°; C7-C8-C9-C10 9° | 0.21